Computed acidities (isolated molecules, 298.15 K, from a machine-learned potential, ±1.9 kJ/mol)

**COC(=O)NC(N)=O**

| ion formed | atom | deprotonation enthalpy (kJ/mol) |
| --- | --- | --- |
| COC(=O)[N-]C(N)=O | N | 1451 |
| COC(=O)NC([NH-])=O | N | 1501 |

**Nc1cc(CO)n[nH]1**

| ion formed | atom | deprotonation enthalpy (kJ/mol) |
| --- | --- | --- |
| Nc1cc(CO)n[n-]1 | N | 1448 |
| [NH-]c1cc(CO)n[nH]1 | N | 1485 |
| Nc1cc(C[O-])n[nH]1 | O | 1574 |

**CC(=O)C(C)CCO**

| ion formed | atom | deprotonation enthalpy (kJ/mol) |
| --- | --- | --- |
| [CH2-]C(=O)C(C)CCO | C | 1486 |
| CC(=O)[C-](C)CCO | C | 1495 |